Calculated forces (±0.009 eV/Å), one bond to hydrogen stretched or pressed. Atoms in the order of the SMILES, hydrogens last

molecule	bond	relaxed length (Å)	length (Å)	force on H, away from its neighbour (eV/Å)	energy above the relaxed shape (eV)
CC(C)(C)CC(=O)C[C@H](O)Br	O10–H26	0.972	0.855	8.282	0.417